Computed bonds broken and formed (gas phase, 298.15 K, bond dissociation enthalpies in kJ/mol, from a machine-learned potential, ±2 kJ/mol)

C=CCC=CC(=O)CF + methane, C → CC(=O)CF + C=CCC=C
Broken: C-C in C=CCC=CC(=O)CF 410.4, C-H in methane, C 438.0
Formed: C-C in CC(=O)CF 361.3, C-H in C=CCC=C 465.2
ΔH = 848.4 - 826.5 = 21.9 kJ/mol

C=CCC=CC(=O)CNC(C)=O + chloromethane, CCl → methane, C + C=CCC=CC(=O)C(Cl)NC(C)=O
Broken: H-C in C=CCC=CC(=O)CNC(C)=O 336.9, C-Cl in chloromethane, CCl 349.7
Formed: H-C in methane, C 438.0, C-Cl in C=CCC=CC(=O)C(Cl)NC(C)=O 267.6
ΔH = 686.6 - 705.6 = -19.0 kJ/mol

C=CCC=CC(=O)COC(C)=O + hydrogen bromide, Br → C=CCC=CC(=O)CBr + acetic acid, CC(=O)O
Broken: C-O in C=CCC=CC(=O)COC(C)=O 343.2, Br-H in hydrogen bromide, Br 364.7
Formed: C-Br in C=CCC=CC(=O)CBr 265.1, O-H in acetic acid, CC(=O)O 457.3
ΔH = 707.9 - 722.4 = -14.5 kJ/mol

C=CCC=CC(=O)CS + hydrogen, [H][H] → ethylene, C=C + CC=CC(=O)CS
Broken: C-C in C=CCC=CC(=O)CS 346.8, H-H in hydrogen, [H][H] 435.4
Formed: C-H in ethylene, C=C 462.1, C-H in CC=CC(=O)CS 355.1
ΔH = 782.2 - 817.2 = -35.0 kJ/mol

CC(=O)CC(=O)C=CCC(N)=O + hydrogen bromide, Br → CC(=O)CBr + NC(=O)CC=CC=O
Broken: C-C in CC(=O)CC(=O)C=CCC(N)=O 335.0, Br-H in hydrogen bromide, Br 364.7
Formed: C-Br in CC(=O)CBr 261.6, C-H in NC(=O)CC=CC=O 379.3
ΔH = 699.7 - 640.9 = 58.8 kJ/mol

CC(=O)CC(=O)C=CCC=O + hydrogen chloride, Cl → CC(=O)CC(=O)Cl + C=CCC=O
Broken: C-C in CC(=O)CC(=O)C=CCC=O 409.5, Cl-H in hydrogen chloride, Cl 431.1
Formed: C-Cl in CC(=O)CC(=O)Cl 347.3, C-H in C=CCC=O 464.3
ΔH = 840.6 - 811.6 = 29.0 kJ/mol